Calculated vibrations (isolated molecules, harmonic)

**CC(=O)/C=C/C=C\C=C\S, C8H10OS**

Harmonic vibrations (cm^-1): 35, 52, 108, 112, 124, 148, 179, 217, 253, 289, 323, 406, 422, 449, 583, 609, 643, 766, 818, 836, 869, 909, 945, 962, 968, 990, 1019, 1046, 1061, 1174, 1204, 1252, 1285, 1296, 1318, 1347, 1394, 1450, 1473, 1484, 1598, 1649, 1653, 1748, 2702, 3041, 3110, 3151, 3164, 3167, 3169, 3172, 3174, 3186
Zero-point energy: 4.247 eV
Entropy at 298.15 K (vibrations below 60 cm^-1 counted as 60): 453.0 J/(mol K)
Rotational constants (GHz): 2.818, 0.327, 0.294

**CO[C@@H]1CCC[C@@H](Br)O1, C6H11BrO2**

Harmonic vibrations (cm^-1): 78, 98, 125, 172, 230, 269, 301, 344, 401, 474, 512, 543, 552, 701, 831, 878, 912, 928, 958, 1051, 1054, 1090, 1099, 1150, 1186, 1189, 1211, 1213, 1266, 1271, 1288, 1349, 1377, 1381, 1393, 1407, 1441, 1476, 1485, 1491, 1498, 1506, 1522, 2988, 3024, 3032, 3052, 3056, 3103, 3105, 3115, 3117, 3152, 3158
Zero-point energy: 4.625 eV
Entropy at 298.15 K (vibrations below 60 cm^-1 counted as 60): 402.6 J/(mol K)
Rotational constants (GHz): 1.633, 0.810, 0.621

**CO[C@@H]1CCC[C@H](Br)O1, C6H11BrO2**

Harmonic vibrations (cm^-1): 90, 122, 133, 150, 216, 259, 272, 303, 399, 473, 491, 540, 566, 752, 854, 882, 917, 935, 969, 1042, 1053, 1102, 1125, 1146, 1178, 1187, 1204, 1217, 1259, 1267, 1289, 1345, 1349, 1377, 1382, 1412, 1430, 1479, 1485, 1490, 1498, 1504, 1522, 2920, 3019, 3027, 3031, 3059, 3060, 3097, 3105, 3115, 3119, 3158
Zero-point energy: 4.611 eV
Entropy at 298.15 K (vibrations below 60 cm^-1 counted as 60): 403.7 J/(mol K)
Rotational constants (GHz): 1.771, 0.673, 0.505

**CC(C)C[C@@](O)(C#N)CC#N, C8H12N2O**

Harmonic vibrations (cm^-1): 57, 82, 93, 113, 164, 190, 192, 239, 264, 302, 327, 365, 374, 388, 408, 428, 462, 491, 604, 673, 730, 845, 867, 914, 935, 954, 980, 984, 1053, 1095, 1111, 1164, 1199, 1208, 1255, 1314, 1321, 1336, 1378, 1394, 1402, 1413, 1433, 1465, 1486, 1494, 1503, 1514, 1519, 2287, 2301, 3020, 3033, 3038, 3045, 3074, 3095, 3107, 3113, 3119, 3120, 3132, 3780
Zero-point energy: 5.192 eV
Entropy at 298.15 K (vibrations below 60 cm^-1 counted as 60): 454.2 J/(mol K)
Rotational constants (GHz): 1.749, 0.692, 0.641

**CC(C)(C)[C@@H]1CC[C@@H](CF)C1=O, C10H17FO**

Harmonic vibrations (cm^-1): 30, 74, 99, 135, 175, 219, 230, 262, 268, 284, 286, 318, 332, 366, 404, 437, 507, 541, 555, 593, 706, 762, 797, 885, 907, 925, 951, 952, 963, 975, 983, 998, 1032, 1042, 1077, 1101, 1139, 1165, 1180, 1196, 1237, 1256, 1273, 1293, 1310, 1313, 1321, 1335, 1358, 1380, 1400, 1402, 1419, 1429, 1486, 1493, 1499, 1501, 1509, 1511, 1515, 1516, 1530, 1793, 2983, 3021, 3024, 3029, 3033, 3043, 3061, 3067, 3095, 3100, 3102, 3108, 3113, 3119, 3121, 3126, 3143
Zero-point energy: 6.957 eV
Entropy at 298.15 K (vibrations below 60 cm^-1 counted as 60): 459.6 J/(mol K)
Rotational constants (GHz): 1.679, 0.599, 0.531

**CC(C)(C)[C@@H]1CC[C@H](CF)C1=O, C10H17FO**

Harmonic vibrations (cm^-1): 39, 70, 104, 150, 174, 206, 230, 260, 265, 285, 298, 317, 329, 368, 402, 448, 501, 533, 575, 610, 685, 784, 808, 869, 907, 919, 951, 952, 963, 972, 994, 1012, 1044, 1048, 1068, 1108, 1123, 1143, 1175, 1205, 1228, 1253, 1266, 1290, 1308, 1315, 1327, 1347, 1348, 1365, 1399, 1403, 1417, 1429, 1485, 1492, 1495, 1499, 1508, 1512, 1515, 1516, 1530, 1789, 2972, 3024, 3027, 3038, 3051, 3061, 3068, 3072, 3093, 3099, 3105, 3107, 3111, 3125, 3126, 3129, 3140
Zero-point energy: 6.960 eV
Entropy at 298.15 K (vibrations below 60 cm^-1 counted as 60): 458.2 J/(mol K)
Rotational constants (GHz): 1.484, 0.682, 0.637